# Computed conformers (isolated molecules, atoms numbered as in the SMILES, hydrogens last, from a machine-learned potential, ±0.1 kcal/mol)

## CS(=O)(=O)[C@@H](O)C(=O)CS

conformer,shape,energy above the lowest (kcal/mol)
1,C1-S2-C5-O6 46°; S2-C5-O6-H15 110°; S2-C5-C7-O8 -119°; C5-C7-C9-S10 54°; C7-C9-S10-H18 -86°; hydrogen bond O6-H···O8 1.96 Å,0.00
2,C1-S2-C5-O6 -49°; S2-C5-O6-H15 107°; S2-C5-C7-O8 -103°; C5-C7-C9-S10 78°; C7-C9-S10-H18 62°; hydrogen bond O6-H···O8 2.02 Å,1.39
3,C1-S2-C5-O6 46°; S2-C5-O6-H15 110°; S2-C5-C7-O8 -118°; C5-C7-C9-S10 152°; C7-C9-S10-H18 45°; hydrogen bond O6-H···O8 1.97 Å,1.77
4,C1-S2-C5-O6 -51°; S2-C5-O6-H15 113°; S2-C5-C7-O8 -111°; C5-C7-C9-S10 37°; C7-C9-S10-H18 -84°; hydrogen bond O6-H···O8 1.96 Å,2.03
5,C1-S2-C5-O6 160°; S2-C5-O6-H15 -42°; S2-C5-C7-O8 76°; C5-C7-C9-S10 -83°; C7-C9-S10-H18 75°; hydrogen bond O6-H···O4 2.19 Å,3.23

## CC(=O)Nc1nccc(S(C)(=O)=O)n1

conformer,shape,energy above the lowest (kcal/mol)
1,C1-C2-N4-C5 -3°; C2-N4-C5-N6 -177°; C8-C9-S10-C11 -133°,0.00
2,C1-C2-N4-C5 1°; C2-N4-C5-N6 1°; C8-C9-S10-C11 139°,0.36
3,C1-C2-N4-C5 -179°; C2-N4-C5-N6 165°; C8-C9-S10-C11 -146°,1.82

## N#C[C@@]1(CO)C[C@@H](N)C[C@@H]1O

conformer,shape,energy above the lowest (kcal/mol)
1,C2-C3-C4-O5 -58°; C3-C4-O5-H14 67°; C6-C7-N8-H18 -65°; C9-C10-O11-H23 -175°; hydrogen bond O11-H···O5 2.12 Å,0.00
2,C2-C3-C4-O5 -66°; C3-C4-O5-H14 69°; C6-C7-N8-H18 178°; C9-C10-O11-H23 -179°; hydrogen bond O11-H···O5 2.14 Å,0.32
3,C2-C3-C4-O5 -178°; C3-C4-O5-H14 -175°; C6-C7-N8-H18 -63°; C9-C10-O11-H23 -59°; hydrogen bond O11-H···O5 2.10 Å,1.43
4,C2-C3-C4-O5 169°; C3-C4-O5-H14 67°; C6-C7-N8-H18 -66°; C9-C10-O11-H23 65°; hydrogen bond O5-H···O11 1.99 Å,1.68
5,C2-C3-C4-O5 -69°; C3-C4-O5-H14 161°; C6-C7-N8-H18 52°; C9-C10-O11-H23 179°; hydrogen bond O11-H···O5 2.12 Å,1.90

## N#C[C@@]1(CO)C[C@@H](N)C[C@H]1O

conformer,shape,energy above the lowest (kcal/mol)
1,C2-C3-C4-O5 -61°; C3-C4-O5-H14 70°; C6-C7-N8-H18 -175°; C9-C10-O11-H23 177°,0.00
2,C2-C3-C4-O5 -62°; C3-C4-O5-H14 74°; C6-C7-N8-H18 -178°; C9-C10-O11-H23 171°; hydrogen bond O11-H···O5 2.19 Å,0.30
3,C2-C3-C4-O5 -177°; C3-C4-O5-H14 90°; C6-C7-N8-H18 -179°; C9-C10-O11-H23 54°,1.33
4,C2-C3-C4-O5 178°; C3-C4-O5-H14 164°; C6-C7-N8-H18 64°; C9-C10-O11-H23 52°,1.51
5,C2-C3-C4-O5 -67°; C3-C4-O5-H14 167°; C6-C7-N8-H18 65°; C9-C10-O11-H23 169°; hydrogen bond O11-H···O5 2.09 Å,1.60